Computed reaction energies (gas phase, 298.15 K, ±0.5 to 1 kcal/mol):

{"reaction": "O=C(O)c1cccnc1OS(=O)(=O)O + CN (methylamine) -> CNC(=O)c1cccnc1OS(=O)(=O)O + O (water)", "type": "condensation of the acid with methylamine", "delta_h_kcal_per_mol": -12.5}
{"reaction": "O=C(O)c1cccnc1OS(=O)(=O)O + C (methane) -> Cc1cccnc1OS(=O)(=O)O + O=CO (formic acid)", "type": "exchange of groups with methane", "delta_h_kcal_per_mol": 2.3}
{"reaction": "O=C(O)c1cccnc1OS(=O)(=O)O + O[N+](=O)[O-] (nitric acid) -> O=C(O)c1ccc([N+](=O)[O-])nc1OS(=O)(=O)O + O (water)", "type": "nitration of the aromatic ring with nitric acid", "delta_h_kcal_per_mol": -25.7}
{"reaction": "O=C(O)c1cccnc1OS(=O)(=O)O + ClCl (chlorine) -> O=C(O)c1ccc(Cl)nc1OS(=O)(=O)O + Cl (hydrogen chloride)", "type": "chlorination of the aromatic ring", "delta_h_kcal_per_mol": -29.0}
{"reaction": "O=C(O)c1cccnc1OS(=O)(=O)O + O[N+](=O)[O-] (nitric acid) -> O=C(O)c1c([N+](=O)[O-])ccnc1OS(=O)(=O)O + O (water)", "type": "nitration of the aromatic ring with nitric acid", "delta_h_kcal_per_mol": -19.8}
{"reaction": "O=C(O)c1cccnc1OS(=O)(=O)O -> O=S(=O)(O)Oc1ccccn1 (2-sulfooxypyridine) + O=C=O (carbon dioxide)", "type": "loss of carbon dioxide", "delta_h_kcal_per_mol": -10.0}
{"reaction": "O=C(O)c1cccnc1OS(=O)(=O)O + ClCl (chlorine) -> O=C(O)c1c(Cl)ccnc1OS(=O)(=O)O + Cl (hydrogen chloride)", "type": "chlorination of the aromatic ring", "delta_h_kcal_per_mol": -24.7}
{"reaction": "O=C(O)c1cccnc1OS(=O)(=O)O + O (water) -> O=C(O)c1cccnc1O + O=S(=O)(O)O", "type": "hydrolysis of the sulfonate or sulfate", "delta_h_kcal_per_mol": -6.1}
{"reaction": "NC(=O)C1CCC(Cc2ccccc2)C1 + O (water) -> N (ammonia) + O=C(O)C1CCC(Cc2ccccc2)C1", "type": "hydrolysis of the C(=O)-N bond", "delta_h_kcal_per_mol": 1.2}
{"reaction": "NC(=O)C1CCC(Cc2ccccc2)C1 + C (methane) -> CC1CCC(C(N)=O)C1 + Cc1ccccc1 (toluene)", "type": "exchange of groups with methane", "delta_h_kcal_per_mol": 4.1}
{"reaction": "NC(=O)C1CCC(Cc2ccccc2)C1 + ClCl (chlorine) -> NC(=O)C1CCC(Cc2ccccc2)C1Cl + Cl (hydrogen chloride)", "type": "chlorination of a saturated carbon", "delta_h_kcal_per_mol": -31.4}
{"reaction": "NC(=O)C1CCC(Cc2ccccc2)C1 + C (methane) -> CC1CCC(Cc2ccccc2)C1 + NC=O (formamide)", "type": "exchange of groups with methane", "delta_h_kcal_per_mol": 9.5}
{"reaction": "NC(=O)C1CCC(Cc2ccccc2)C1 + O[N+](=O)[O-] (nitric acid) -> NC(=O)C1CCC(Cc2cccc([N+](=O)[O-])c2)C1 + O (water)", "type": "nitration of the aromatic ring with nitric acid", "delta_h_kcal_per_mol": -31.8}
{"reaction": "NC(=O)C1CCC(Cc2ccccc2)C1 + ClCl (chlorine) -> NC(=O)C1CC(Cc2ccccc2)CC1Cl + Cl (hydrogen chloride)", "type": "chlorination of a saturated carbon", "delta_h_kcal_per_mol": -31.6}
{"reaction": "NC(=O)C1CCC(Cc2ccccc2)C1 + O[N+](=O)[O-] (nitric acid) -> NC(=O)C1CCC(Cc2ccccc2[N+](=O)[O-])C1 + O (water)", "type": "nitration of the aromatic ring with nitric acid", "delta_h_kcal_per_mol": -28.1}
{"reaction": "NC(=O)C1CCC(Cc2ccccc2)C1 + ClCl (chlorine) -> NC(=O)C1CCC(Cc2cccc(Cl)c2)C1 + Cl (hydrogen chloride)", "type": "chlorination of the aromatic ring", "delta_h_kcal_per_mol": -29.2}
{"reaction": "COC(=O)c1ccccc1CN + C (methane) -> COC=O (methyl formate) + Cc1ccccc1CN", "type": "exchange of groups with methane", "delta_h_kcal_per_mol": 9.2}
{"reaction": "COC(=O)c1ccccc1CN + ClCl (chlorine) -> COC(=O)c1c(Cl)cccc1CN + Cl (hydrogen chloride)", "type": "chlorination of the aromatic ring", "delta_h_kcal_per_mol": -25.9}
{"reaction": "COC(=O)c1ccccc1CN + O[N+](=O)[O-] (nitric acid) -> COC(=O)c1cc([N+](=O)[O-])ccc1CN + O (water)", "type": "nitration of the aromatic ring with nitric acid", "delta_h_kcal_per_mol": -29.8}
{"reaction": "COC(=O)c1ccccc1CN + ClCl (chlorine) -> COC(=O)c1cc(Cl)ccc1CN + Cl (hydrogen chloride)", "type": "chlorination of the aromatic ring", "delta_h_kcal_per_mol": -28.9}
{"reaction": "COC(=O)c1ccccc1CN + O (water) -> CO (methanol) + NCc1ccccc1C(=O)O", "type": "hydrolysis of the C(=O)-O bond", "delta_h_kcal_per_mol": 3.9}
{"reaction": "COC(=O)c1ccccc1CN + C (methane) -> CN (methylamine) + COC(=O)c1ccccc1C", "type": "exchange of groups with methane", "delta_h_kcal_per_mol": 4.8}
{"reaction": "COC(=O)c1ccccc1CN + ClCl (chlorine) -> COC(=O)c1ccccc1C(N)Cl + Cl (hydrogen chloride)", "type": "chlorination of a saturated carbon", "delta_h_kcal_per_mol": -32.9}
{"reaction": "COC(=O)c1ccccc1CN + O[N+](=O)[O-] (nitric acid) -> COC(=O)c1cccc([N+](=O)[O-])c1CN + O (water)", "type": "nitration of the aromatic ring with nitric acid", "delta_h_kcal_per_mol": -26.6}
{"reaction": "C#CCCOC(=O)OCc1ccc(C#N)cc1 + C (methane) -> C#CCC (ethylacetylene) + COC(=O)OCc1ccc(C#N)cc1", "type": "exchange of groups with methane", "delta_h_kcal_per_mol": 4.8}
{"reaction": "C#CCCOC(=O)OCc1ccc(C#N)cc1 + ClCl (chlorine) -> C#CCCOC(=O)OC(Cl)c1ccc(C#N)cc1 + Cl (hydrogen chloride)", "type": "chlorination of a saturated carbon", "delta_h_kcal_per_mol": -28.4}
{"reaction": "C#CCCOC(=O)OCc1ccc(C#N)cc1 + ClCl (chlorine) -> C#CCCOC(=O)OCc1ccc(C#N)c(Cl)c1 + Cl (hydrogen chloride)", "type": "chlorination of the aromatic ring", "delta_h_kcal_per_mol": -27.1}
{"reaction": "C#CCCOC(=O)OCc1ccc(C#N)cc1 + O[N+](=O)[O-] (nitric acid) -> C#CCCOC(=O)OCc1ccc(C#N)cc1[N+](=O)[O-] + O (water)", "type": "nitration of the aromatic ring with nitric acid", "delta_h_kcal_per_mol": -26.2}
{"reaction": "C#CCCOC(=O)OCc1ccc(C#N)cc1 + [H][H] (hydrogen) -> C=CCCOC(=O)OCc1ccc(C#N)cc1", "type": "hydrogenation of the C#C bond to C=C", "delta_h_kcal_per_mol": -41.7}
{"reaction": "C#CCCOC(=O)OCc1ccc(C#N)cc1 + O (water) -> C#CCCOC(=O)OCc1ccc(C(N)=O)cc1", "type": "addition of water to the C≡N bond", "delta_h_kcal_per_mol": -17.2}
{"reaction": "C#CCCOC(=O)OCc1ccc(C#N)cc1 + ClCl (chlorine) -> C#CCCOC(=O)OCc1ccc(C#N)cc1Cl + Cl (hydrogen chloride)", "type": "chlorination of the aromatic ring", "delta_h_kcal_per_mol": -27.8}
{"reaction": "C#CCCOC(=O)OCc1ccc(C#N)cc1 + O (water) -> C#CCCOC(=O)O + N#Cc1ccc(CO)cc1", "type": "hydrolysis of the C(=O)-O bond", "delta_h_kcal_per_mol": 4.2}
{"reaction": "CC(N)C1CCCCC1 + ClCl (chlorine) -> CC(N)C1(Cl)CCCCC1 + Cl (hydrogen chloride)", "type": "chlorination of a saturated carbon", "delta_h_kcal_per_mol": -34.5}
{"reaction": "CC(N)C1CCCCC1 + C (methane) -> CC (ethane) + NCC1CCCCC1 (aminomethylcyclohexane)", "type": "exchange of groups with methane", "delta_h_kcal_per_mol": 4.6}
{"reaction": "CC(N)C1CCCCC1 + ClCl (chlorine) -> NC(CCl)C1CCCCC1 + Cl (hydrogen chloride)", "type": "chlorination of a saturated carbon", "delta_h_kcal_per_mol": -29.6}
{"reaction": "CS(=O)(=O)N1CCOC(O)C1 + ClCl (chlorine) -> CS(=O)(=O)N1CC(O)OCC1Cl + Cl (hydrogen chloride)", "type": "chlorination of a saturated carbon", "delta_h_kcal_per_mol": -31.6}
{"reaction": "CS(=O)(=O)N1CCOC(O)C1 + ClCl (chlorine) -> CS(=O)(=O)N1CC(O)OC(Cl)C1 + Cl (hydrogen chloride)", "type": "chlorination of a saturated carbon", "delta_h_kcal_per_mol": -30.5}
{"reaction": "CS(=O)(=O)N1CCOC(O)C1 -> CS(=O)(=O)N1CCOC(=O)C1 + [H][H] (hydrogen)", "type": "loss of hydrogen from the alcohol", "delta_h_kcal_per_mol": 10.7}
{"reaction": "CS(=O)(=O)N1CCOC(O)C1 -> CS(=O)(=O)N1C=COCC1 + O (water)", "type": "loss of water", "delta_h_kcal_per_mol": 12.4}
{"reaction": "C#CC(C)COC + ClCl (chlorine) -> C#CC(C)COCCl + Cl (hydrogen chloride)", "type": "chlorination of a saturated carbon", "delta_h_kcal_per_mol": -32.1}
{"reaction": "C#CC(C)COC + ClCl (chlorine) -> C#CC(C)(Cl)COC + Cl (hydrogen chloride)", "type": "chlorination of a saturated carbon", "delta_h_kcal_per_mol": -27.9}
{"reaction": "C#CC(C)COC + C (methane) -> C#CCC (ethylacetylene) + CCOC", "type": "exchange of groups with methane", "delta_h_kcal_per_mol": 3.7}
{"reaction": "C#CC(C)COC + [H][H] (hydrogen) -> C=CC(C)COC", "type": "hydrogenation of the C#C bond to C=C", "delta_h_kcal_per_mol": -40.0}
{"reaction": "C=CN1CCN(C#N)CC1 + Cl (hydrogen chloride) -> N#CN1CCN(CCCl)CC1", "type": "addition of hydrogen chloride to the C=C bond", "delta_h_kcal_per_mol": -6.5}
{"reaction": "C=CN1CCN(C#N)CC1 + Br (hydrogen bromide) -> N#CN1CCN(CCBr)CC1", "type": "addition of hydrogen bromide to the C=C bond", "delta_h_kcal_per_mol": -11.6}
{"reaction": "C=CN1CCN(C#N)CC1 + Cl (hydrogen chloride) -> CC(Cl)N1CCN(C#N)CC1", "type": "addition of hydrogen chloride to the C=C bond", "delta_h_kcal_per_mol": -17.3}
{"reaction": "C=CN1CCN(C#N)CC1 + [H][H] (hydrogen) -> CCN1CCN(C#N)CC1", "type": "hydrogenation of the C=C bond", "delta_h_kcal_per_mol": -26.1}
{"reaction": "C=CN1CCN(C#N)CC1 + BrBr (bromine) -> N#CN1CCN(C(Br)CBr)CC1", "type": "addition of bromine to the C=C bond", "delta_h_kcal_per_mol": -24.5}
{"reaction": "C=CN1CCN(C#N)CC1 + C=CC=C (1,3-butadiene) -> N#CN1CCN(C2CC=CCC2)CC1", "type": "Diels-Alder reaction with 1,3-butadiene", "delta_h_kcal_per_mol": -34.7}
{"reaction": "C=CN1CCN(C#N)CC1 + O (water) -> CC(O)N1CCN(C#N)CC1", "type": "addition of water to the C=C bond", "delta_h_kcal_per_mol": -11.9}
{"reaction": "C=CN1CCN(C#N)CC1 + Br (hydrogen bromide) -> CC(Br)N1CCN(C#N)CC1", "type": "addition of hydrogen bromide to the C=C bond", "delta_h_kcal_per_mol": -20.0}